# Computed reaction enthalpies from bond strengths (isolated molecules, 298.15 K, bond dissociation enthalpies in kcal/mol, from a machine-learned potential, ±0.5 kcal/mol)

COC(CCl)(NC(C)=O)OC + ClCl -> Cl + COC(CCl)(NC(=O)CCl)OC: ΔH -26.5 kcal/mol
  broken: H-C in COC(CCl)(NC(C)=O)OC 100.6, Cl-Cl in ClCl 57.8
  formed: H-Cl in Cl 103.0, C-Cl in COC(CCl)(NC(=O)CCl)OC 81.9

CCc1cnccc1CN + S -> NCS + CCc1cccnc1: ΔH 4.2 kcal/mol
  broken: C-C in CCc1cnccc1CN 94.1, S-H in S 90.9
  formed: C-S in NCS 69.1, C-H in CCc1cccnc1 111.7

BrC=CC1CC1 + CCl -> C + ClC1CC1C=CBr: ΔH -3.1 kcal/mol
  broken: H-C in BrC=CC1CC1 109.4, C-Cl in CCl 83.6
  formed: H-C in C 104.7, C-Cl in ClC1CC1C=CBr 91.4

COC(=O)c1cc(N(C)C)on1 + F -> CF + CN(C)c1cc(C(=O)O)no1: ΔH 3.4 kcal/mol
  broken: C-O in COC(=O)c1cc(N(C)C)on1 89.0, F-H in F 136.3
  formed: C-F in CF 110.3, O-H in CN(C)c1cc(C(=O)O)no1 111.6